Distorted molecules: calculated positions (Å), displacements from the relaxed shape (Å), forces (meV/Å, ±9) and work on the way back, half of force times distance (meV); atoms in the order of the SMILES, hydrogens last

## [C-]#[N+]CCC(=O)O

12
positions, displacements, forces, work
C 1.717 2.421 -1.705 0.010 0.006 0.001 -1195 -1563 509 10
N 1.019 1.501 -1.416 0.002 -0.008 0.026 1821 1948 -679 15
C 0.198 0.409 -1.061 0.017 -0.001 0.033 -685 228 -1676 34
C 0.198 0.225 0.398 -0.003 0.033 -0.011 1286 -1973 1100 41
C -0.646 -0.971 0.785 0.017 0.007 -0.001 -1669 -1007 -1485 17
O -1.284 -1.687 0.002 -0.023 -0.012 -0.007 1507 1407 1374 31
O -0.699 -1.140 2.106 -0.006 0.024 -0.011 -34 -475 402 8
H 0.511 -0.479 -1.625 -0.022 -0.002 -0.010 -11 195 345 2
H -0.796 0.676 -1.425 0.033 0.059 0.014 -63 -298 104 9
H -0.148 1.085 0.922 0.003 0.009 -0.016 -246 688 425 1
H 1.245 0.002 0.750 0.029 -0.001 -0.009 -968 340 -187 13
H -1.235 -1.938 2.284 0.025 -0.010 0.008 259 512 -235 0

Sum of the work: 180 meV. Energy above the relaxed shape: 181 meV

## C=CCCC(=N)c1ccc(C#N)cc1

26
positions, displacements, forces, work
C -0.402 -2.993 -0.443 0.015 0.045 0.000 -230 -1331 -1195 32
C 0.699 -2.816 0.260 0.007 0.023 -0.008 -487 87 -212 0
C 0.798 -1.815 1.313 -0.023 0.002 -0.040 514 490 2181 49
C 1.858 -0.756 1.059 -0.014 -0.008 0.045 663 -677 -3503 81
C 1.577 0.025 -0.283 0.030 0.027 -0.027 -1538 -508 3573 78
N 2.243 -0.076 -1.323 0.004 -0.004 0.004 1440 -132 -1900 1
C 0.325 0.856 -0.262 0.003 0.011 0.027 34 457 -2072 25
C -0.236 1.213 -1.538 0.003 0.030 -0.014 277 -538 2454 25
C -1.377 1.956 -1.606 -0.011 -0.025 -0.014 65 469 15 6
C -1.936 2.457 -0.439 0.015 -0.002 -0.023 -1753 839 402 19
C -3.143 3.317 -0.478 -0.024 0.028 0.003 5216 -3761 -16 115
N -4.054 3.967 -0.476 0.010 0.009 0.058 -4074 2918 -30 8
C -1.419 2.118 0.801 -0.017 -0.011 -0.021 -298 664 1116 13
C -0.284 1.341 0.886 -0.009 0.019 0.006 1219 -1136 902 14
H -0.438 -3.757 -1.229 0.020 0.024 -0.003 36 363 324 -4
H -1.314 -2.476 -0.272 -0.002 -0.016 -0.016 -485 559 226 6
H 1.546 -3.414 0.027 -0.031 0.015 -0.022 747 -330 -71 13
H -0.158 -1.343 1.537 -0.009 0.006 0.011 -111 -72 -281 1
H 1.111 -2.273 2.277 -0.009 0.027 -0.009 -256 -59 -481 -3
H 1.961 -0.079 1.834 -0.005 -0.029 -0.014 98 1241 1704 30
H 2.838 -1.254 0.905 -0.009 -0.032 0.018 -436 253 195 0
H 3.061 -0.683 -1.200 0.024 0.007 -0.007 -336 149 0 4
H 0.218 0.852 -2.404 -0.014 0.042 0.017 727 -529 -1185 26
H -1.783 2.200 -2.559 0.018 -0.040 -0.011 -373 193 -460 5
H -1.862 2.496 1.738 -0.004 -0.008 0.011 107 -157 -770 4
H 0.175 1.050 1.866 0.035 -0.026 0.019 -765 546 -914 29

Sum of the work: 577 meV. Energy above the relaxed shape: 576 meV

## CN(C)C[SiH2]c1ccc(F)cc1

26
positions, displacements, forces, work
C 0.939 -1.831 2.320 0.000 0.000 0.000 25 11 -40 0
N 1.245 -1.140 1.078 0.000 0.000 0.000 71 -16 37 0
C 2.510 -1.627 0.551 0.000 0.000 0.000 -53 46 -5 0
C 1.300 0.307 1.299 0.000 0.000 0.000 -32 -16 -25 0
Si 1.079 1.296 -0.286 0.000 0.000 0.000 3 -375 7 0
C -0.647 1.066 -0.947 0.000 0.000 0.000 1244 6391 506 0
C -1.358 0.046 -1.225 -0.181 0.261 -0.069 8780 -11703 3157 2431
C -2.471 -0.393 -1.631 0.000 0.000 0.000 -6782 545 -2478 0
C -3.236 0.728 -1.895 0.000 0.000 0.000 -1524 87 -539 0
F -4.489 0.563 -2.350 0.000 0.000 0.000 -182 205 -65 0
C -2.759 2.012 -1.705 0.000 0.000 0.000 -46 133 -16 0
C -1.461 2.169 -1.230 0.000 0.000 0.000 211 1802 126 0
H 1.702 -1.644 3.092 0.000 0.000 0.000 -4 -3 12 0
H -0.025 -1.497 2.698 0.000 0.000 0.000 -14 -1 2 0
H 0.888 -2.904 2.139 0.000 0.000 0.000 2 12 -6 0
H 3.340 -1.448 1.253 0.000 0.000 0.000 19 1 16 0
H 2.746 -1.129 -0.388 0.000 0.000 0.000 -9 -16 5 0
H 2.440 -2.697 0.366 0.000 0.000 0.000 -9 -6 -5 0
H 2.212 0.600 1.847 0.000 0.000 0.000 14 29 9 0
H 0.457 0.586 1.938 0.000 0.000 0.000 -2 1 10 0
H 1.271 2.733 0.013 0.000 0.000 0.000 -95 -16 -37 0
H 2.083 0.895 -1.296 0.000 0.000 0.000 -55 17 -14 0
H -0.575 -1.084 -0.922 0.000 0.000 0.000 -2010 2771 -812 0
H -2.888 -1.376 -1.792 0.000 0.000 0.000 540 -48 192 0
H -3.396 2.858 -1.920 0.000 0.000 0.000 31 -33 1 0
H -1.084 3.171 -1.074 0.000 0.000 0.000 -121 181 -39 0

Sum of the work: 2431 meV. Energy above the relaxed shape: 2838 meV

## C#C[C@H]1C=CCC[C@H]1[S@](C)=O

23
positions, displacements, forces, work
C 2.515 -1.690 -1.126 -0.010 0.113 -0.047 24094 -18345 3756 1245
C 1.661 -1.109 -1.242 0.041 -0.094 -0.049 -23808 17166 -2759 1227
C 0.521 -0.098 -1.379 0.021 -0.024 -0.067 437 -308 1566 44
C -0.769 -0.768 -1.909 -0.086 -0.018 0.059 2456 797 20 112
C -1.696 -1.253 -1.065 0.066 -0.109 0.227 -260 200 -4794 564
C -2.065 -1.034 0.300 -0.143 -0.044 0.108 991 -2152 1198 -41
C -0.551 -0.685 0.886 0.062 -0.089 0.013 -17603 26714 -4968 1767
C 0.078 0.601 0.003 0.008 0.115 -0.049 10048 -13943 3597 850
S 1.566 1.337 1.051 0.038 0.124 0.193 4335 -6286 -11202 1388
C 0.718 2.106 2.079 0.089 -0.065 -0.006 -7285 5985 6368 538
O 2.219 2.104 -0.230 0.156 -0.098 -0.118 -1524 -480 3893 325
H 3.302 -2.510 -0.926 -0.032 -0.026 0.057 -1699 2308 -633 21
H 0.983 0.666 -1.974 0.150 -0.097 -0.046 -361 554 -669 39
H -0.806 -0.937 -3.038 -0.192 -0.021 -0.003 -67 -44 1863 -4
H -2.286 -1.725 -1.801 0.293 -0.120 0.032 -2100 -1115 249 237
H -2.581 -2.108 0.646 -0.285 -0.185 0.029 1536 2896 -171 489
H -2.876 -0.254 0.309 -0.187 -0.018 -0.084 1071 -530 610 121
H -0.882 -0.362 2.014 -0.070 -0.099 0.122 931 333 -2207 184
H -0.198 -1.329 1.130 -0.250 0.130 0.196 14268 -23920 6869 2665
H -0.517 1.239 -0.129 0.092 -0.086 0.003 -8667 9461 -1745 808
H -0.020 1.558 2.908 -0.152 0.046 0.115 2646 659 -2138 309
H 1.518 2.692 2.559 0.144 -0.078 -0.044 -890 434 672 96
H -0.090 2.783 1.603 -0.009 -0.037 0.028 1449 -385 626 -9

Sum of the work: 12973 meV. Energy above the relaxed shape: 11820 meV

## CNC(=O)COP(=O)(OC)OC

24
positions, displacements, forces, work
C -1.285 -2.319 -2.339 0.000 0.000 0.000 -24 -58 -53 0
N -1.098 -1.300 -1.330 0.000 0.000 0.000 -251 145 23 0
C -2.164 -0.669 -0.810 0.000 0.000 0.000 926 -597 62 0
O -3.323 -0.925 -1.097 0.000 0.000 0.000 5 371 262 0
C -1.887 0.459 0.177 0.000 0.000 0.000 497 -633 692 0
O -0.454 0.148 1.335 0.332 -0.071 0.267 -14149 -3393 284 2190
P 0.658 0.734 0.739 0.000 0.000 0.000 8694 3421 -2629 0
O 1.182 0.309 -0.562 0.000 0.000 0.000 -315 107 -389 0
O 1.489 0.257 1.978 0.000 0.000 0.000 3283 -33 880 0
C 1.930 -1.110 2.018 0.000 0.000 0.000 29 454 2 0
O 0.550 2.281 0.943 0.000 0.000 0.000 91 315 -228 0
C 1.630 3.112 0.486 0.000 0.000 0.000 -115 9 -39 0
H -0.363 -2.885 -2.441 0.000 0.000 0.000 -20 24 14 0
H -1.550 -1.886 -3.304 0.000 0.000 0.000 9 7 5 0
H -2.090 -2.983 -2.038 0.000 0.000 0.000 7 -9 8 0
H -0.178 -0.904 -1.179 0.000 0.000 0.000 126 81 73 0
H -2.770 0.563 0.797 0.000 0.000 0.000 478 -105 628 0
H -1.730 1.387 -0.375 0.000 0.000 0.000 693 12 421 0
H 2.587 -1.191 2.877 0.000 0.000 0.000 23 -56 2 0
H 2.468 -1.355 1.105 0.000 0.000 0.000 21 -50 -7 0
H 1.075 -1.771 2.141 0.000 0.000 0.000 -32 -10 -8 0
H 1.273 4.134 0.546 0.000 0.000 0.000 20 10 -13 0
H 2.492 2.983 1.136 0.000 0.000 0.000 -11 -24 3 0
H 1.889 2.858 -0.538 0.000 0.000 0.000 16 12 5 0

Sum of the work: 2190 meV. Energy above the relaxed shape: 2666 meV